Isomers (calculated, isolated molecules, 298.15 K, from a machine-learned potential, ±0.01 eV)

C10H9F3O2S

{"isomer": "C=CO[C@@H](/C=C\\OC(F)(F)F)c1cccs1", "relative_enthalpy_ev": 0.007}
{"isomer": "C=CO[C@@H](/C=C/OC(F)(F)F)c1cccs1", "relative_enthalpy_ev": 0.000}

C7H14NOP

{"isomer": "CP(C)[C@@H]1CC[C@@H](N)C1=O", "relative_enthalpy_ev": 0.000}
{"isomer": "CP(C)[C@@H]1CC[C@H](N)C1=O", "relative_enthalpy_ev": 0.014}

C9H18N2O

{"isomer": "CN(C)CC(=O)/N=C\\C(C)(C)C", "relative_enthalpy_ev": 0.110}
{"isomer": "CN(C)CC(=O)/N=C/C(C)(C)C", "relative_enthalpy_ev": 0.000}